**Geometry (computed, gas phase, Å, at the energy minimum)**

48
C17H26N4O
H -5.416 -1.119 -2.147
C 0.786 1.743 0.689
C 1.593 -0.454 1.772
H -5.073 -1.596 -6.400
N 2.465 -1.551 1.339
O -3.450 -1.171 -0.569
N 3.233 1.298 1.202
H 2.229 2.636 2.501
H 3.837 -0.587 3.270
H -6.481 -1.468 -4.371
N 0.192 -0.806 1.607
C 1.742 -0.128 3.273
H -1.801 0.407 0.470
C 1.931 0.727 0.841
C -2.650 -1.086 -4.087
H 0.471 1.245 -1.368
N -1.690 -0.122 -1.524
H 2.486 -2.283 2.040
H 4.771 1.512 3.676
C 3.681 1.527 3.637
C -4.616 -1.432 -5.434
H 1.230 2.719 0.483
C -0.145 1.403 -0.474
C -3.442 -1.006 -2.942
C -2.873 -0.785 -1.573
H -0.989 -1.875 0.264
H -2.616 -1.377 -6.211
H 3.343 2.135 4.480
C 3.224 2.207 2.350
H 0.534 -1.326 -0.428
C -1.027 0.180 -0.266
H -1.573 -1.019 -4.015
H 3.888 3.045 2.135
C 3.163 0.096 3.786
H 2.091 0.275 -0.142
H 0.210 1.835 1.610
H 3.206 -0.179 4.841
H -0.793 2.257 -0.685
H 1.311 -0.984 3.802
H -1.322 0.269 -2.372
C -3.236 -1.302 -5.330
H 1.101 0.723 3.517
H 3.412 -1.201 1.246
H 3.597 1.780 0.394
C -5.408 -1.361 -4.292
C -4.823 -1.159 -3.049
C -0.280 -1.049 0.251
H -0.023 -1.592 2.202

Structure: N[C@@]12CCCCN[C@@H]1CC[C@@H](NC(=O)c1ccccc1)CN2

48
C17H26N4O
H -0.484 -1.733 -3.616
H 0.780 -1.796 -1.354
H 0.102 1.602 -2.638
H 3.785 1.379 7.362
C -0.131 -1.434 0.563
H 0.153 1.950 0.018
H -2.582 -3.035 -4.317
C 2.528 1.019 3.721
H 0.584 0.725 4.607
C 1.638 0.891 4.787
H -3.307 -2.081 -3.050
C 3.434 1.278 6.345
H -2.573 1.178 -4.973
C -2.287 0.751 -2.892
H 0.591 -0.367 2.811
N 0.083 0.607 -2.452
H -2.245 -1.534 -1.326
H 5.367 1.619 5.475
C -2.726 -0.945 -4.792
C 0.501 -0.059 0.703
H -2.285 0.384 -0.192
C -2.505 -2.082 -3.789
N -1.252 -2.060 -3.044
C 4.323 1.415 5.283
H 1.386 -0.020 0.065
O 2.729 1.447 1.390
H -2.305 -1.225 -5.760
C -0.200 -1.924 -0.884
N 1.008 0.142 2.052
H -1.055 0.403 -4.601
H 1.393 0.937 6.917
H 0.482 -2.141 1.125
C -1.210 0.222 -1.926
H -0.952 1.410 1.257
C -2.120 0.391 -4.368
H -3.268 0.437 -2.521
H 4.539 1.413 3.136
H -0.391 -2.996 -0.885
H -3.803 -0.834 -4.949
H -1.128 -1.445 1.017
C -1.275 -1.319 -1.790
C 2.107 0.900 2.289
C -0.453 1.102 0.337
H -2.259 1.836 -2.777
C 3.871 1.294 3.976
C 2.090 1.024 6.096
H 0.833 0.410 -1.805
N -1.510 0.862 -0.630

Structure: N[C@@]12CCCCN[C@H]1CC[C@H](NC(=O)c1ccccc1)CN2

23
C11H10O2
H -1.134 -0.665 2.696
C -0.771 1.228 1.765
C 1.392 -2.682 -4.299
C -0.017 -1.008 0.924
H -1.049 4.468 1.342
C -0.357 -0.148 2.135
C -2.066 2.652 0.724
H 1.945 -0.474 -1.865
H 0.581 2.682 2.645
H -2.905 2.896 0.100
C 1.071 -2.515 -3.150
H -0.393 -2.304 -1.652
H 0.533 -0.076 2.764
C 0.692 -2.287 -1.756
H 1.367 0.530 0.205
C -1.128 3.396 1.355
H 1.045 -3.113 -1.136
O -0.493 -2.120 0.800
C 1.239 -0.989 -1.226
C -0.278 2.463 2.034
O -1.866 1.328 0.960
C 0.925 -0.423 -0.052
H 1.666 -2.840 -5.312

Structure: C#CC/C=C\C(=O)Cc1ccco1

36
C14H14ClF5O2
F 2.052 3.051 1.988
H -1.434 -1.133 -2.059
C 1.477 -2.921 -0.036
H -3.034 -0.721 -1.038
H -2.976 2.832 -0.324
C -1.457 1.460 -2.017
C -2.117 2.371 0.160
Cl 2.898 -1.617 2.226
C 1.151 0.377 1.755
H 2.530 -2.538 -1.845
H -3.908 0.795 -0.897
H -1.292 3.082 0.112
C -0.603 0.336 0.078
C 0.962 -1.535 0.325
O 1.747 1.011 2.837
H -0.234 1.932 1.488
F 0.131 -2.318 -2.210
H 3.035 -4.014 -0.983
C 2.637 1.985 2.541
H -2.376 2.200 1.204
C 0.072 0.965 1.127
C 2.726 -2.979 -0.870
H -1.221 0.620 -2.666
H 3.518 -2.401 -0.394
F 3.206 2.361 3.667
F 3.576 1.574 1.694
C 1.599 -0.878 1.372
C -1.795 1.062 -0.571
F -1.559 -2.719 -0.887
C -0.132 -0.933 -0.317
H -0.597 2.130 -2.026
H -2.303 1.989 -2.455
O 0.904 -3.898 0.378
C -0.802 -1.724 -1.412
C -3.076 0.217 -0.493
H -3.303 -0.021 0.546

Structure: CC(=O)c1c(Cl)c(OC(F)(F)F)cc(C(C)(C)C)c1C(F)F